Calculated positions (Å) and forces (kcal/mol/Å, ±0.2), distorted molecules. Atoms in the order of the SMILES, hydrogens last

[N-]=[N+]=NC(=O)c1ccc(-c2ccccc2)cc1

Energy above the relaxed shape: 246.8 kcal/mol

atom x y z Fx Fy Fz
N1 2.669 -6.054 3.006 -132.7 181.1 -85.7
N2 1.984 -5.054 2.513 121.9 -120.4 49.9
N3 1.458 -4.091 1.874 7.6 -72.2 21.0
C4 2.093 -2.834 1.823 32.5 -16.4 71.3
O5 3.028 -2.492 2.495 37.0 -30.3 10.8
C6 1.343 -1.824 1.229 -64.2 -75.0 -54.3
C7 0.199 -2.153 0.515 -142.5 90.5 -71.5
C8 -0.638 -1.037 -0.094 180.8 13.4 62.3
C9 0.015 0.353 -0.203 74.6 -229.7 180.9
C10 -0.593 1.278 -0.793 -186.2 247.7 -126.7
C11 -1.980 1.627 -0.719 -165.7 -111.0 3.5
C12 -2.930 2.526 -1.455 128.4 -37.6 65.9
C13 -2.165 3.523 -2.090 -84.2 -31.2 -1.0
C14 -0.859 3.422 -2.074 214.4 -18.5 -11.0
C15 0.004 2.352 -1.397 -1.7 34.4 -31.6
C16 1.039 0.687 0.700 -173.5 -440.3 -15.4
C17 1.784 -0.619 1.296 -6.8 233.5 -31.7
H18 -0.469 -3.012 0.309 39.7 -9.3 23.7
H19 -1.438 -1.256 -0.666 -58.6 -15.1 -38.3
H20 -2.828 0.624 -0.230 66.4 66.1 -21.2
H21 -3.983 2.491 -1.270 -4.8 -0.9 -2.7
H22 -2.765 4.123 -2.694 -1.9 40.8 -24.7
H23 -0.029 4.005 -2.685 -60.9 -7.8 24.2
H24 1.138 2.212 -1.355 -33.2 31.3 -22.0
H25 1.565 1.359 0.717 208.0 306.3 9.0
H26 2.702 -0.180 1.659 5.3 -29.4 15.4

O=C(O)CCC(=S)OCBr

Energy above the relaxed shape: 29.6 kcal/mol

atom x y z Fx Fy Fz
O1 -1.070 -2.967 0.617 -68.0 -25.3 8.6
C2 -0.005 -2.515 0.825 24.2 0.2 -39.0
O3 1.064 -3.253 1.001 23.3 -73.5 39.5
C4 0.366 -1.142 0.583 3.9 91.8 39.4
C5 -0.893 -0.203 0.363 80.1 0.8 -65.1
C6 -0.390 1.265 0.107 -72.8 -71.5 97.6
S7 -0.597 2.393 1.191 0.7 42.9 43.2
O8 0.007 1.406 -1.050 64.9 -15.7 -144.9
C9 0.540 2.581 -1.574 -63.3 52.2 94.5
Br10 -0.940 3.624 -2.305 5.3 0.7 0.1
H11 0.763 -4.197 1.238 13.4 47.3 -17.3
H12 1.056 -1.037 -0.249 0.1 -7.6 -3.0
H13 0.948 -0.745 1.496 -18.1 -13.2 -29.3
H14 -1.407 -0.575 -0.532 -0.1 6.0 5.4
H15 -1.500 -0.251 1.177 -38.7 2.0 50.7
H16 0.980 3.186 -0.754 -8.5 -7.5 -12.0
H17 1.186 2.455 -2.318 53.7 -29.6 -68.5

FC(F)/C=C/c1ccccc1

Energy above the relaxed shape: 4.3 kcal/mol

atom x y z Fx Fy Fz
F1 -4.181 -0.811 -0.170 -11.8 -10.8 -7.2
C2 -3.460 0.238 0.276 -9.5 10.4 -15.0
F3 -4.092 1.371 -0.229 11.9 -15.8 11.2
C4 -2.085 0.124 -0.246 25.0 9.4 13.6
C5 -1.027 0.074 0.590 -0.9 -6.7 -45.7
C6 0.395 -0.053 0.210 -16.4 7.7 -27.2
C7 0.809 -0.171 -1.152 -26.1 -9.0 13.8
C8 2.149 -0.282 -1.453 5.5 9.4 15.8
C9 3.106 -0.182 -0.412 -22.8 -9.2 -15.0
C10 2.693 -0.068 0.898 8.9 6.3 5.9
C11 1.347 0.015 1.200 -9.7 -0.9 28.4
H12 -3.553 0.221 1.353 3.9 9.1 6.1
H13 -1.943 0.127 -1.315 -6.3 -0.8 -2.8
H14 -1.226 0.086 1.615 -4.5 2.0 36.7
H15 0.011 -0.257 -1.916 19.8 2.8 9.2
H16 2.452 -0.399 -2.477 4.4 -0.9 -4.2
H17 4.137 -0.261 -0.638 17.9 0.1 -4.6
H18 3.409 0.001 1.704 2.5 -1.3 -1.9
H19 1.007 0.121 2.249 8.1 -1.8 -17.2